## Proton affinities, calculated (gas phase, 298.15 K, ±2 kJ/mol)

### c1ncc2nocc2n1

ion formed: atom | proton affinity (kJ/mol)
- c1nc2conc2c[nH+]1: N | 864
- c1ncc2nocc2[nH+]1: N | 855
- c1ncc2[nH+]occ2n1: N | 823

### c1ncc2nonc2n1

- c1nc2nonc2c[nH+]1: N | 822
- c1ncc2nonc2[nH+]1: N | 821
- c1ncc2no[nH+]c2n1: N | 776
- c1ncc2[nH+]onc2n1: N | 752

### c1ncc2nscc2n1

- c1nc2csnc2c[nH+]1: N | 896
- c1ncc2nscc2[nH+]1: N | 887
- c1ncc2[nH+]scc2n1: N | 849

### c1ncc2nsnc2n1

- c1ncc2nsnc2[nH+]1: N | 870
- c1nc2nsnc2c[nH+]1: N | 869
- c1ncc2ns[nH+]c2n1: N | 819
- c1ncc2[nH+]snc2n1: N | 795

### c1ncc2ocnc2n1

- c1nc2ncoc2c[nH+]1: N | 882
- c1ncc2ocnc2[nH+]1: N | 881
- c1ncc2oc[nH+]c2n1: N | 846

### c1ncc2oncc2n1

- c1nc2cnoc2c[nH+]1: N | 864
- c1ncc2oncc2[nH+]1: N | 852
- c1ncc2o[nH+]cc2n1: N | 805

### c1ncc2sccc2n1

- c1nc2ccsc2c[nH+]1: N | 917
- c1ncc2sccc2[nH+]1: N | 911

### c1ncc2scnc2n1

- c1ncc2scnc2[nH+]1: N | 899
- c1nc2ncsc2c[nH+]1: N | 894
- c1ncc2sc[nH+]c2n1: N | 879